**Bonds broken and formed (calculated, isolated molecules, 298.15 K, bond dissociation enthalpies in kJ/mol, machine-learned potential, ±3 kJ/mol)**

c1ccc(Cc2ccc3ccoc3c2)cc1 + C -> CCc1ccc2ccoc2c1 + c1ccccc1: ΔH 22 kJ/mol
  broken: C-C in c1ccc(Cc2ccc3ccoc3c2)cc1 376, C-H in C 438
  formed: C-C in CCc1ccc2ccoc2c1 321, C-H in c1ccccc1 471

c1ccc2oc(C3CC3)cc2c1 + Cl -> Clc1cccc2oc(C3CC3)cc12 + [H][H]: ΔH 60 kJ/mol
  broken: C-H in c1ccc2oc(C3CC3)cc2c1 474, Cl-H in Cl 431
  formed: C-Cl in Clc1cccc2oc(C3CC3)cc12 410, H-H in [H][H] 435